Bond strengths (computed, gas phase, 298.15 K, machine-learned potential, ±0.017 eV)

**C#CC#CC**

bond,radicals formed,bond dissociation enthalpy (eV)
C-C,[C]#C + [C]#CC,7.051
C-H,[C]#CC#CC + [H],5.674
C-C,[C]#CC#C + [CH3],5.464
C-H,C#CC#C[CH2] + [H],3.849

**C#CC(=O)O**

bond,radicals formed,bond dissociation enthalpy (eV)
C-H,[C]#CC(=O)O + [H],5.807
C-C,[C]#C + O=[C]O,5.223
O-H,C#CC([O])=O + [H],4.755
C-O,C#C[C]=O + [OH],4.589

**C#CC(C)(C)C**

bond,radicals formed,bond dissociation enthalpy (eV)
C-H,[C]#CC(C)(C)C + [H],5.768
C-C,[C]#C + C[C](C)C,5.297
C-H,C#CC([CH2])(C)C + [H],4.475
C-C,C#C[C](C)C + [CH3],3.332

**C#CC(F)(F)F**

bond,radicals formed,bond dissociation enthalpy (eV)
C-H,[C]#CC(F)(F)F + [H],5.844
C-C,[C]#C + F[C](F)F,5.395
C-F,C#C[C](F)F + [F],5.121

**C#CC(F)F**

bond,radicals formed,bond dissociation enthalpy (eV)
C-H,[C]#CC(F)F + [H],5.818
C-C,[C]#C + F[CH]F,5.295
C-F,C#C[CH]F + [F],4.612
C-H,C#C[C](F)F + [H],4.114

**C#CC(N)=O**

bond,radicals formed,bond dissociation enthalpy (eV)
C-H,[C]#CC(N)=O + [H],5.750
C-C,[C]#C + N[C]=O,5.098
N-H,C#CC([NH])=O + [H],4.922
C-N,C#C[C]=O + [NH2],4.237

**C#CC1CO1**

bond,radicals formed,bond dissociation enthalpy (eV)
C-H,[C]#CC1CO1 + [H],5.793
C-C,[C]#C + [CH]1CO1,5.558
C-H,C#CC1[CH]O1 + [H],4.503
C-H,C#C[C]1CO1 + [H],4.226

**C#CCC#C**

bond,radicals formed,bond dissociation enthalpy (eV)
C-H,[C]#CCC#C + [H],5.795
C-C,[C]#C + C#C[CH2],4.802
C-H,C#C[CH]C#C + [H],3.509